## Electron affinities of radicals (computed, gas phase, 298.15 K, ±2 kJ/mol)

radical: anion, electron affinity (kJ/mol)
C=C(C)C=NC[NH]: C=C(C)C=NC[NH-], 103
CC(=O)OC1CC(C[NH])OC1=O: CC(=O)OC1CC(C[NH-])OC1=O, 147
CC(=O)O[C]1CC(CN)OC1=O: CC(=O)O[C-]1CC(CN)OC1=O, 189
[CH2]C(=O)OC1CC(CN)OC1=O: [CH2-]C(=O)OC1CC(CN)OC1=O, 222
CC(C)C1=C[N]c2ccccc21: CC(C)c1c[n-]c2ccccc12, 226
N#CC1=C[N]c2cc(C(=O)O)ccc21: N#Cc1c[n-]c2cc(C(=O)O)ccc12, 351
N#Cc1c[nH]c2cc(C([O])=O)ccc12: N#Cc1c[nH]c2cc(C(=O)[O-])ccc12, 371